Electron affinities of radicals (calculated, gas phase, 298.15 K, machine-learned potential, ±2 kJ/mol)

{"radical": "CSCC([O])CCc1ccccc1", "anion": "CSCC([O-])CCc1ccccc1", "electron_affinity_kj_per_mol": 245.5}